Vibrations (calculated, isolated molecules, harmonic):

C1CCN[C@@H](OC[C@H]2CNCN2)CC1, C10H21N3O:

Vibrational wavenumbers, cm⁻¹: 16, 47, 60, 82, 124, 168, 184, 238, 258, 293, 297, 330, 369, 390, 443, 495, 519, 568, 615, 670, 688, 716, 770, 823, 838, 842, 846, 881, 890, 900, 912, 943, 977, 996, 1015, 1016, 1048, 1057, 1065, 1077, 1103, 1107, 1127, 1129, 1136, 1172, 1196, 1220, 1231, 1244, 1253, 1263, 1300, 1304, 1317, 1324, 1337, 1337, 1365, 1372, 1386, 1388, 1392, 1394, 1405, 1421, 1435, 1461, 1478, 1480, 1490, 1494, 1499, 1504, 1510, 1513, 1514, 1519, 2985, 2998, 3006, 3014, 3019, 3034, 3043, 3046, 3058, 3059, 3067, 3071, 3073, 3079, 3081, 3092, 3124, 3136, 3502, 3513, 3575
Zero-point energy: 8.751 eV
Entropy at 298.15 K (vibrations below 60 cm^-1 counted as 60): 484.6 J/(mol K)
Rotational constants (GHz): 1.482, 0.328, 0.317

C#CCc1cc(C2CC2)on1, C9H9NO:

Vibrational wavenumbers, cm⁻¹: 30, 49, 89, 142, 164, 270, 286, 318, 412, 426, 467, 615, 648, 659, 662, 707, 762, 797, 798, 835, 906, 921, 933, 946, 966, 1010, 1026, 1061, 1074, 1091, 1128, 1147, 1212, 1224, 1229, 1323, 1333, 1369, 1466, 1472, 1474, 1510, 1544, 1658, 2183, 3053, 3108, 3154, 3158, 3198, 3245, 3258, 3280, 3463
Zero-point energy: 4.293 eV
Entropy at 298.15 K (vibrations below 60 cm^-1 counted as 60): 418.2 J/(mol K)
Rotational constants (GHz): 3.269, 0.556, 0.506

O=C(O)C[C@@H]1N[C@@H]1c1ccc(Cl)cc1, C10H10ClNO2:

Vibrational wavenumbers, cm⁻¹: 26, 38, 62, 79, 120, 162, 196, 288, 309, 331, 359, 415, 427, 476, 490, 521, 567, 634, 639, 654, 673, 739, 788, 838, 846, 852, 887, 903, 953, 973, 989, 1014, 1035, 1077, 1110, 1120, 1132, 1162, 1182, 1200, 1207, 1225, 1273, 1291, 1309, 1310, 1330, 1398, 1419, 1432, 1461, 1472, 1535, 1616, 1648, 1815, 3052, 3095, 3147, 3171, 3181, 3190, 3212, 3213, 3484, 3770
Zero-point energy: 5.054 eV
Entropy at 298.15 K (vibrations below 60 cm^-1 counted as 60): 472.5 J/(mol K)
Rotational constants (GHz): 0.990, 0.351, 0.292

O=C(O)C[C@@H]1N[C@H]1c1ccc(Cl)cc1, C10H10ClNO2:

Vibrational wavenumbers, cm⁻¹: 22, 42, 47, 72, 75, 155, 203, 256, 283, 346, 374, 402, 415, 459, 517, 525, 530, 632, 640, 658, 674, 736, 799, 840, 848, 861, 886, 920, 972, 980, 996, 1011, 1037, 1057, 1118, 1120, 1127, 1162, 1177, 1184, 1196, 1244, 1272, 1289, 1299, 1309, 1327, 1368, 1416, 1429, 1464, 1501, 1538, 1615, 1648, 1810, 3060, 3104, 3129, 3160, 3182, 3182, 3212, 3214, 3499, 3770
Zero-point energy: 5.046 eV
Entropy at 298.15 K (vibrations below 60 cm^-1 counted as 60): 479.4 J/(mol K)
Rotational constants (GHz): 1.580, 0.244, 0.216

COc1ccc(C[P@@H]C(F)(F)F)cc1, C9H10F3OP:

Vibrational wavenumbers, cm⁻¹: 25, 28, 44, 62, 96, 124, 168, 234, 258, 279, 296, 344, 366, 422, 422, 455, 523, 527, 539, 554, 646, 690, 727, 749, 758, 774, 825, 844, 850, 854, 947, 964, 976, 1031, 1082, 1119, 1146, 1163, 1167, 1183, 1196, 1200, 1214, 1220, 1258, 1290, 1336, 1351, 1455, 1476, 1480, 1507, 1518, 1555, 1630, 1664, 2427, 3022, 3061, 3091, 3125, 3160, 3172, 3174, 3208, 3221
Zero-point energy: 4.790 eV
Entropy at 298.15 K (vibrations below 60 cm^-1 counted as 60): 496.1 J/(mol K)
Rotational constants (GHz): 2.040, 0.211, 0.205

NC(=O)C/C=C\Cc1ccccc1, C11H13NO:

Vibrational wavenumbers, cm⁻¹: 27, 52, 58, 84, 109, 177, 206, 283, 333, 359, 409, 419, 430, 481, 526, 564, 581, 621, 629, 709, 730, 747, 754, 837, 864, 888, 915, 934, 967, 978, 991, 1001, 1008, 1019, 1050, 1061, 1098, 1121, 1173, 1188, 1200, 1221, 1231, 1269, 1294, 1319, 1341, 1366, 1393, 1424, 1483, 1486, 1494, 1531, 1627, 1630, 1650, 1700, 1766, 3042, 3066, 3082, 3123, 3159, 3170, 3179, 3180, 3190, 3198, 3209, 3580, 3716
Zero-point energy: 5.932 eV
Entropy at 298.15 K (vibrations below 60 cm^-1 counted as 60): 461.4 J/(mol K)
Rotational constants (GHz): 1.162, 0.619, 0.491